Geometry and vibrations of CC(=O)[C@]1(C=O)C[C@](NC(=O)c2cc(Cl)sn2)(S(C)(=O)=O)N[C@H]1Cl, C12H13Cl2N3O5S2, computed (gas phase, Å, at the energy minimum)

37
CC(=O)[C@]1(C=O)C[C@](NC(=O)c2cc(Cl)sn2)(S(C)(=O)=O)N[C@H]1Cl
C 3.84 -0.10 1.83
C 2.48 0.10 2.43
O 2.27 0.82 3.38
C 1.32 -0.75 1.86
C 1.49 -2.11 2.53
O 1.92 -3.07 1.96
C 1.28 -0.86 0.33
C 0.27 0.22 -0.11
N -0.74 -0.34 -0.98
C -1.99 0.16 -1.14
O -2.43 1.14 -0.56
C -2.83 -0.61 -2.10
C -4.18 -0.28 -2.37
C -4.67 -1.17 -3.29
Cl -6.24 -1.22 -3.96
S -3.45 -2.28 -3.74
N -2.32 -1.64 -2.75
S 1.22 1.50 -1.03
C 0.16 2.91 -1.11
O 1.43 0.98 -2.36
O 2.35 1.84 -0.22
N -0.23 0.79 1.11
C -0.02 -0.09 2.19
Cl -1.32 -1.40 2.31
H 4.59 0.24 2.54
H 4.00 -1.15 1.57
H 3.91 0.50 0.92
H 1.23 -2.13 3.60
H 0.90 -1.84 0.05
H 2.25 -0.73 -0.14
H -0.48 -1.09 -1.60
H -4.73 0.52 -1.91
H -0.03 3.25 -0.10
H -0.76 2.65 -1.63
H 0.73 3.65 -1.67
H -1.16 1.19 1.02
H -0.04 0.41 3.15

Vibrational wavenumbers, cm⁻¹: 17, 27, 38, 42, 48, 68, 82, 91, 110, 118, 140, 146, 159, 167, 182, 192, 213, 223, 227, 253, 268, 278, 293, 310, 317, 344, 358, 395, 411, 444, 459, 476, 497, 511, 514, 538, 561, 565, 578, 610, 622, 688, 701, 716, 729, 772, 786, 788, 832, 860, 870, 870, 881, 921, 969, 971, 979, 986, 1004, 1028, 1045, 1078, 1111, 1126, 1134, 1167, 1179, 1202, 1226, 1230, 1261, 1264, 1296, 1333, 1352, 1362, 1364, 1391, 1396, 1409, 1448, 1449, 1463, 1473, 1481, 1483, 1499, 1531, 1572, 1725, 1760, 1781, 2978, 3049, 3068, 3090, 3130, 3150, 3164, 3172, 3179, 3193, 3258, 3527, 3580
Zero-point energy: 162.1 kcal/mol
Entropy at 298.15 K (vibrations below 60 cm^-1 counted as 60): 694.1 J/(mol K)
Rotational constants (GHz): 0.341, 0.099, 0.089